Calculated effects of one substituent (gas phase, 298.15 K, ±2 kJ/mol)

Bond dissociation enthalpy:

| substituent | molecule | product | bond dissociation enthalpy (kJ/mol) |
| --- | --- | --- | --- |
| aminomethyl | NCCc1cccc(S)c1 | [CH2]CN + Sc1c[c]ccc1 | 435 |
| propargyl | C#CCCc1cccc(S)c1 | C#CC[CH2] + Sc1c[c]ccc1 | 434 |
| 2-hydroxyethyl | OCCCc1cccc(S)c1 | [CH2]CCO + Sc1c[c]ccc1 | 434 |
| chloro | Sc1cccc(CCl)c1 | Sc1c[c]ccc1 + [CH2]Cl | 421 |
| 4-fluorophenyl | Fc1ccc(Cc2cccc(S)c2)cc1 | [CH2]c1ccc(F)cc1 + Sc1c[c]ccc1 | 380 |
| hydroxy | OCc1cccc(S)c1 | [CH2]O + Sc1c[c]ccc1 | 415 |
| dimethylphosphino | CP(C)Cc1cccc(S)c1 | [CH2]P(C)C + Sc1c[c]ccc1 | 415 |
| amino | NCc1cccc(S)c1 | [CH2]N + Sc1c[c]ccc1 | 398 |

| substituent | molecule | product | bond dissociation enthalpy (kJ/mol) |
| --- | --- | --- | --- |
| chloromethyl | O=C(CCCl)SCc1cccs1 | O=C([S])CCCl + [CH2]c1cccs1 | 265 |
| propynyl | CC#CCC(=O)SCc1cccs1 | CC#CCC(=O)[S] + [CH2]c1cccs1 | 254 |
| hydroxymethyl | O=C(CCO)SCc1cccs1 | O=C([S])CCO + [CH2]c1cccs1 | 264 |
| nitro | O=C(C[N+](=O)[O-])SCc1cccs1 | O=C([S])C[N+](=O)[O-] + [CH2]c1cccs1 | 263 |
| H | CC(=O)SCc1cccs1 | CC(=O)[S] + [CH2]c1cccs1 | 262 |
| mercapto | O=C(CS)SCc1cccs1 | O=C([S])CS + [CH2]c1cccs1 | 249 |

Deprotonation enthalpy:

| substituent | molecule | product | deprotonation enthalpy (kJ/mol) |
| --- | --- | --- | --- |
| formyl | O=CCCCC1CC1 | O=C[CH-]CCC1CC1 | 1520 |
| nitro | O=[N+]([O-])CCCC1CC1 | O=[N+]([O-])[CH-]CCC1CC1 | 1486 |
| carboxy | O=C(O)CCCC1CC1 | O=C(O)[CH-]CCC1CC1 | 1541 |
| cyano | N#CCCCC1CC1 | N#C[CH-]CCC1CC1 | 1566 |
| methylsulfinyl | CS(=O)CCCC1CC1 | CS(=O)[CH-]CCC1CC1 | 1571 |
| carbamoyl | NC(=O)CCCC1CC1 | NC(=O)[CH-]CCC1CC1 | 1564 |
| peroxycarboxy | O=C(CCCC1CC1)OO | O=C([CH-]CCC1CC1)OO | 1503 |
| methylsulfonyl | CS(=O)(=O)CCCC1CC1 | CS(=O)(=O)[CH-]CCC1CC1 | 1540 |